Enthalpies of homolysis, computed (gas phase, 298.15 K, some bonds left out, from a machine-learned potential, ±2 kJ/mol)

C=CN1CCC(C2CC2)CC1=O

bond	radicals formed	enthalpy of homolysis (kJ/mol)
C-H	C=[C]N1CCC(C2CC2)CC1=O + hydrogen atom, [H]	469
C-H	[CH]=CN1CCC(C2CC2)CC1=O + hydrogen atom, [H]	468
C-H	C=CN1CCC(C2[CH]C2)CC1=O + hydrogen atom, [H]	456
C-N	vinyl radical, [CH]=C + O=C1CC(C2CC2)CC[N]1	451
C-H	C=CN1CCC([C]2CC2)CC1=O + hydrogen atom, [H]	447
C-H	C=CN1C[CH]C(C2CC2)CC1=O + hydrogen atom, [H]	417
C-C	C=CN1CC[CH]CC1=O + [CH]1CC1	414
C-H	C=CN1CC[C](C2CC2)CC1=O + hydrogen atom, [H]	404
C-H	C=CN1CCC(C2CC2)[CH]C1=O + hydrogen atom, [H]	391
C-H	C=CN1[CH]CC(C2CC2)CC1=O + hydrogen atom, [H]	388

CCOc1cnccc1NC(=O)c1cccc(S(C)(=O)=O)c1

bond	radicals formed	enthalpy of homolysis (kJ/mol)
C-H	CCOc1cnccc1NC(=O)c1cc[c]c(S(C)(=O)=O)c1 + hydrogen atom, [H]	480
C-H	CCOc1cnc[c]c1NC(=O)c1cccc(S(C)(=O)=O)c1 + hydrogen atom, [H]	478
C-H	CCOc1cnccc1NC(=O)c1c[c]cc(S(C)(=O)=O)c1 + hydrogen atom, [H]	474
C-H	CCOc1cnccc1NC(=O)c1[c]ccc(S(C)(=O)=O)c1 + hydrogen atom, [H]	471
C-H	CCOc1cnccc1NC(=O)c1[c]c(S(C)(=O)=O)ccc1 + hydrogen atom, [H]	471
C-N	CCOc1[c]ccnc1 + CS(=O)(=O)c1cccc(C([NH])=O)c1	469
C-H	CCOc1cn[c]cc1NC(=O)c1cccc(S(C)(=O)=O)c1 + hydrogen atom, [H]	452
C-H	CCOc1[c]nccc1NC(=O)c1cccc(S(C)(=O)=O)c1 + hydrogen atom, [H]	444
C-O	CC[O] + CS(=O)(=O)c1cccc(C(=O)Nc2[c]cncc2)c1	438
C-H	[CH2]S(=O)(=O)c1cccc(C(=O)Nc2ccncc2OCC)c1 + hydrogen atom, [H]	437
C-C	CCOc1cnccc1N[C]=O + CS(=O)(=O)c1c[c]ccc1	428
N-H	CCOc1cnccc1[N]C(=O)c1cccc(S(C)(=O)=O)c1 + hydrogen atom, [H]	422
C-H	C[CH]Oc1cnccc1NC(=O)c1cccc(S(C)(=O)=O)c1 + hydrogen atom, [H]	406
C-C	methyl radical, [CH3] + [CH2]Oc1cnccc1NC(=O)c1cccc(S(C)(=O)=O)c1	379
C-N	CCOc1cnccc1[NH] + CS(=O)(=O)c1cccc([C]=O)c1	366
C-S	CCOc1cnccc1NC(=O)c1c[c]ccc1 + C[S](=O)=O	349
C-S	CCOc1cnccc1NC(=O)c1cccc([S](=O)=O)c1 + methyl radical, [CH3]	302
C-O	ethyl radical, [CH2]C + CS(=O)(=O)c1cccc(C(=O)Nc2ccncc2[O])c1	266

O=C(CCl)N(B(OCCO)OC(F)F)C1CNCC1F

bond	radicals formed	enthalpy of homolysis (kJ/mol)
B-O	O=C(CCl)N([B]OCCO)C1CNCC1F + [O]C(F)F	575
B-O	O=C(CCl)N([B]OC(F)F)C1CNCC1F + [O]CCO	549
B-N	O=C(CCl)[N]C1CNCC1F + OCCO[B]OC(F)F	520
C-F	O=C(CCl)N(B(O[CH]F)OCCO)C1CNCC1F + fluorine atom, [F]	515
C-F	O=C(CCl)N(B(OCCO)OC(F)F)C1[CH]CNC1 + fluorine atom, [F]	481
O-H	[O]CCOB(OC(F)F)N(C(=O)CCl)C1CNCC1F + hydrogen atom, [H]	447
C-O	[O]B(OCCO)N(C(=O)CCl)C1CNCC1F + F[CH]F	436
C-H	O=C(CCl)N(B(OCCO)OC(F)F)C1CNC[C]1F + hydrogen atom, [H]	430
C-H	O=C(CCl)N(B(OCCO)O[C](F)F)C1CNCC1F + hydrogen atom, [H]	430
C-H	O=C(CCl)N(B(O[CH]CO)OC(F)F)C1CNCC1F + hydrogen atom, [H]	408
C-H	O=C(CCl)N(B(OC[CH]O)OC(F)F)C1CNCC1F + hydrogen atom, [H]	404
C-N	O=[C]CCl + OCCOB([N]C1CNCC1F)OC(F)F	400
C-O	[CH2]COB(OC(F)F)N(C(=O)CCl)C1CNCC1F + hydroxyl radical, [OH]	400
C-H	O=C(CCl)N(B(OCCO)OC(F)F)[C]1CNCC1F + hydrogen atom, [H]	396
C-O	[O]B(OC(F)F)N(C(=O)CCl)C1CNCC1F + [CH2]CO	396
N-H	O=C(CCl)N(B(OCCO)OC(F)F)C1C[N]CC1F + hydrogen atom, [H]	396
C-H	O=C(CCl)N(B(OCCO)OC(F)F)C1[CH]NCC1F + hydrogen atom, [H]	394
C-H	O=C([CH]Cl)N(B(OCCO)OC(F)F)C1CNCC1F + hydrogen atom, [H]	386
C-H	O=C(CCl)N(B(OCCO)OC(F)F)C1CN[CH]C1F + hydrogen atom, [H]	386
C-C	[CH2]OB(OC(F)F)N(C(=O)CCl)C1CNCC1F + [CH2]O	368
C-C	O=[C]N(B(OCCO)OC(F)F)C1CNCC1F + [CH2]Cl	333
C-Cl	[CH2]C(=O)N(B(OCCO)OC(F)F)C1CNCC1F + chlorine atom, [Cl]	331

CCC(=S)CC(=O)O

bond	radicals formed	enthalpy of homolysis (kJ/mol)
O-H	CCC(=S)CC([O])=O + hydrogen atom, [H]	462
C-O	CCC(=S)C[C]=O + hydroxyl radical, [OH]	453
C-H	[CH2]CC(=S)CC(=O)O + hydrogen atom, [H]	428
C-C	ethyl radical, [CH2]C + O=C(O)C[C]=S	361
C-H	CCC(=S)[CH]C(=O)O + hydrogen atom, [H]	344
C-H	C[CH]C(=S)CC(=O)O + hydrogen atom, [H]	336
C-C	CC[C]=S + [CH2]C(=O)O	329
C-C	[CH2]C(=S)CC + O=[C]O	307
C-C	methyl radical, [CH3] + [CH2]C(=S)CC(=O)O	304

CC(Nc1ccncc1)C(=O)O

bond	radicals formed	enthalpy of homolysis (kJ/mol)
C-H	CC(Nc1[c]cncc1)C(=O)O + hydrogen atom, [H]	472
C-O	CC([C]=O)Nc1ccncc1 + hydroxyl radical, [OH]	459
C-H	CC(Nc1c[c]ncc1)C(=O)O + hydrogen atom, [H]	447
C-N	CC([NH])C(=O)O + [c]1ccncc1	432
C-H	[CH2]C(Nc1ccncc1)C(=O)O + hydrogen atom, [H]	428
N-H	CC([N]c1ccncc1)C(=O)O + hydrogen atom, [H]	400
C-C	C[CH]Nc1ccncc1 + O=[C]O	350
C-H	C[C](Nc1ccncc1)C(=O)O + hydrogen atom, [H]	339
C-N	C[CH]C(=O)O + [NH]c1ccncc1	298
C-C	methyl radical, [CH3] + O=C(O)[CH]Nc1ccncc1	293

NC(=O)CC(N)CCl

bond	radicals formed	enthalpy of homolysis (kJ/mol)
N-H	[NH]C(=O)CC(N)CCl + hydrogen atom, [H]	476
N-H	[NH]C(CCl)CC(N)=O + hydrogen atom, [H]	427
C-N	amino radical, [NH2] + NC(CCl)C[C]=O	419
C-H	NC(=O)CC(N)[CH]Cl + hydrogen atom, [H]	412
C-H	NC(=O)[CH]C(N)CCl + hydrogen atom, [H]	404
C-C	N[C]=O + [CH2]C(N)CCl	373
C-H	N[C](CCl)CC(N)=O + hydrogen atom, [H]	370
C-N	NC(=O)C[CH]CCl + amino radical, [NH2]	364
C-Cl	[CH2]C(N)CC(N)=O + chlorine atom, [Cl]	360
C-C	N[CH]CC(N)=O + [CH2]Cl	346
C-C	[CH2]C(N)=O + N[CH]CCl	331

COCCC(Cl)[Si](C)(C)C

bond	radicals formed	enthalpy of homolysis (kJ/mol)
C-H	[CH2][Si](C)(C)C(Cl)CCOC + hydrogen atom, [H]	423
C-H	COC[CH]C(Cl)[Si](C)(C)C + hydrogen atom, [H]	412
C-H	[CH2]OCCC(Cl)[Si](C)(C)C + hydrogen atom, [H]	403
C-H	CO[CH]CC(Cl)[Si](C)(C)C + hydrogen atom, [H]	399
C-Si	COCCC(Cl)[Si](C)C + methyl radical, [CH3]	387
C-H	COCC[C](Cl)[Si](C)(C)C + hydrogen atom, [H]	384
C-Si	COCC[CH]Cl + C[Si](C)C	368
C-O	methoxy radical, C[O] + [CH2]CC(Cl)[Si](C)(C)C	364
C-C	[CH2]OC + [CH2]C(Cl)[Si](C)(C)C	359
C-C	[CH2]COC + C[Si](C)(C)[CH]Cl	357
C-O	methyl radical, [CH3] + C[Si](C)(C)C(Cl)CC[O]	351
C-Cl	COCC[CH][Si](C)(C)C + chlorine atom, [Cl]	346

CC(=O)Nc1ccc(Br)nc1

bond	radicals formed	enthalpy of homolysis (kJ/mol)
C-H	CC(=O)Nc1c[c]c(Br)nc1 + hydrogen atom, [H]	478
C-H	CC(=O)Nc1[c]cc(Br)nc1 + hydrogen atom, [H]	473
C-N	CC([NH])=O + Brc1cc[c]cn1	463
C-H	CC(=O)Nc1[c]nc(Br)cc1 + hydrogen atom, [H]	448
C-H	[CH2]C(=O)Nc1ccc(Br)nc1 + hydrogen atom, [H]	410
N-H	CC(=O)[N]c1ccc(Br)nc1 + hydrogen atom, [H]	406
C-C	methyl radical, [CH3] + O=[C]Nc1ccc(Br)nc1	372
C-N	acetyl radical, C[C]=O + [NH]c1ccc(Br)nc1	349
C-Br	CC(=O)Nc1cc[c]nc1 + bromine atom, [Br]	328